**Conformers of C=C(C)C[C@](O)(C#N)OC(C)=O, calculated (isolated molecules, atoms numbered as in the SMILES, hydrogens last, machine-learned potential, ±0.4 kJ/mol)**

{"conformer": "1", "shape": "C1-C2-C4-C5 96°; C2-C4-C5-O6 62°; C4-C5-O6-H20 180°; C4-C5-O9-C10 -176°; C5-O9-C10-C11 -176°; hydrogen bond O6-H···O12 2.00 Å", "energy_above_the_lowest_kj_per_mol": 0.0}
{"conformer": "2", "shape": "C1-C2-C4-C5 -90°; C2-C4-C5-O6 -177°; C4-C5-O6-H20 -178°; C4-C5-O9-C10 -176°; C5-O9-C10-C11 -176°; hydrogen bond O6-H···O12 2.02 Å", "energy_above_the_lowest_kj_per_mol": 1.0}
{"conformer": "3", "shape": "C1-C2-C4-C5 -97°; C2-C4-C5-O6 -57°; C4-C5-O6-H20 -179°; C4-C5-O9-C10 -176°; C5-O9-C10-C11 -178°; hydrogen bond O6-H···O12 1.99 Å", "energy_above_the_lowest_kj_per_mol": 2.0}
{"conformer": "4", "shape": "C1-C2-C4-C5 105°; C2-C4-C5-O6 -173°; C4-C5-O6-H20 -179°; C4-C5-O9-C10 -174°; C5-O9-C10-C11 -177°; hydrogen bond O6-H···O12 2.02 Å", "energy_above_the_lowest_kj_per_mol": 3.1}
{"conformer": "5", "shape": "C1-C2-C4-C5 5°; C2-C4-C5-O6 178°; C4-C5-O6-H20 -179°; C4-C5-O9-C10 -174°; C5-O9-C10-C11 -178°; hydrogen bond O6-H···O12 2.01 Å", "energy_above_the_lowest_kj_per_mol": 6.9}